Reaction energies (calculated, isolated molecules, 298.15 K, ±0.5 kcal/mol):

reaction: type; reaction enthalpy (kcal/mol)
C1CC1C1COOC1 + ClCl -> ClC1OOCC1C1CC1 + Cl: chlorination of a saturated carbon; -32.3
C1CC1C1COOC1 + [H][H] -> CC(C)C1COOC1: opening of the three-membered ring with hydrogen; -37.5
C1CC1C1COOC1 + [H][H] -> CCCC1COOC1: opening of the three-membered ring with hydrogen; -36.0
C1CC1C1COOC1 + ClCl -> ClC1CC1C1COOC1 + Cl: chlorination of a saturated carbon; -27.9
C1COOC1 + ClCl -> ClC1COOC1 + Cl: chlorination of a saturated carbon; -28.3
C1COOC1 + ClCl -> ClC1CCOO1 + Cl: chlorination of a saturated carbon; -31.6